# Computed deprotonation enthalpies of CC(C)(CC(N)=O)C(F)(F)F (isolated molecules, 298.15 K, ±0.5 kcal/mol)

ion formed: atom | deprotonation enthalpy (kcal/mol)
- CC(C)(CC([NH-])=O)C(F)(F)F: N | 352.1
- CC(C)([CH-]C(N)=O)C(F)(F)F: C | 364.1